Calculated conformers of NS(=O)(=O)[C@H]1C[C@H](CCO)C[C@@H]1Nc1ncsn1 (gas phase, atoms numbered as in the SMILES, hydrogens last, ±0.004 eV)

conformer: shape | energy above the lowest (eV)
1: H19-N1-S2-O3 -29°; N1-S2-C5-C6 179°; C6-C7-C8-C9 -179°; C7-C8-C9-O10 -59°; C8-C9-O10-H29 -178°; hydrogen bond N1-H···N18 2.16 Å | 0.000
2: H19-N1-S2-O3 -55°; N1-S2-C5-C6 -176°; C6-C7-C8-C9 173°; C7-C8-C9-O10 66°; C8-C9-O10-H29 70°; hydrogen bond N1-H···N15 2.08 Å | 0.012
3: H19-N1-S2-O3 123°; N1-S2-C5-C6 69°; C6-C7-C8-C9 63°; C7-C8-C9-O10 177°; C8-C9-O10-H29 178° | 0.015
4: H19-N1-S2-O3 -134°; N1-S2-C5-C6 69°; C6-C7-C8-C9 63°; C7-C8-C9-O10 175°; C8-C9-O10-H29 60° | 0.020
5: H19-N1-S2-O3 -135°; N1-S2-C5-C6 68°; C6-C7-C8-C9 178°; C7-C8-C9-O10 78°; C8-C9-O10-H29 -63° | 0.047